Distorted molecules: calculated positions (Å), relaxed positions (Å), forces (kcal/mol/Å, ±0.2) and work on the way back, half of force times distance (kcal/mol); atoms in the order of the SMILES, hydrogens last

**CC(=O)N/C=C/C=C/C=C\c1ccco1**

{"atoms": ["C", "C", "O", "N", "C", "C", "C", "C", "C", "C", "C", "C", "C", "C", "O", "H", "H", "H", "H", "H", "H", "H", "H", "H", "H", "H", "H", "H"],
 "positions": [[4.058, 3.646, 2.916], [3.965, 2.18, 2.227], [4.914, 1.468, 2.193], [2.676, 2.022, 1.841], [2.366, 0.819, 1.079], [1.212, 0.553, 0.595], [0.901, -0.687, -0.15], [-0.278, -0.996, -0.574], [-0.572, -2.249, -1.278], [-1.669, -2.797, -1.776], [-2.972, -1.995, -1.819], [-4.231, -2.45, -2.373], [-5.118, -1.453, -2.127], [-4.49, -0.448, -1.562], [-3.155, -0.831, -1.337], [4.673, 3.492, 3.851], [3.22, 3.94, 3.253], [4.608, 4.372, 2.204], [1.924, 2.691, 1.909], [3.271, 0.17, 0.993], [0.371, 1.141, 0.791], [1.779, -1.462, -0.161], [-1.102, -0.319, -0.472], [0.278, -2.974, -1.403], [-1.726, -3.668, -2.259], [-4.329, -3.331, -2.935], [-6.084, -1.34, -2.514], [-4.726, 0.507, -1.099]],
 "relaxed_positions": [[4.106, 3.6, 2.93], [3.98, 2.257, 2.26], [4.915, 1.493, 2.139], [2.729, 1.967, 1.772], [2.44, 0.79, 1.095], [1.223, 0.495, 0.607], [0.933, -0.732, -0.089], [-0.287, -1.038, -0.582], [-0.552, -2.276, -1.272], [-1.72, -2.69, -1.814], [-2.996, -2.024, -1.854], [-4.18, -2.429, -2.404], [-5.125, -1.388, -2.159], [-4.453, -0.429, -1.478], [-3.158, -0.794, -1.282], [4.731, 3.491, 3.811], [3.147, 4.027, 3.213], [4.607, 4.283, 2.245], [1.993, 2.637, 1.91], [3.289, 0.129, 0.997], [0.408, 1.202, 0.733], [1.749, -1.437, -0.212], [-1.097, -0.333, -0.458], [0.29, -2.953, -1.363], [-1.735, -3.658, -2.297], [-4.345, -3.358, -2.92], [-6.161, -1.358, -2.447], [-4.734, 0.529, -1.081]],
 "forces": [[180.7, -72.3, -55.2], [-24.1, 126.2, 56.8], [13.2, -39.8, -18.5], [-15.3, -82.7, -48.7], [98.9, 32.2, 48.4], [-57.7, -57.7, -43.5], [114.6, -5.6, 47.8], [-73.1, -35.0, -43.5], [66.0, -37.1, 9.1], [-76.4, 138.3, 32.3], [-29.1, -126.6, -57.2], [99.9, -15.1, 19.9], [-46.3, 12.3, -26.8], [56.7, 45.2, 51.5], [-13.7, 78.6, 32.8], [-4.1, 5.4, -27.4], [-144.5, 56.6, 40.2], [-24.8, -26.3, 29.4], [16.6, 5.8, 6.0], [-22.5, 13.9, -1.7], [-25.3, 28.0, 4.5], [-39.4, 33.7, -8.4], [-4.4, 8.9, 2.5], [-7.8, 25.1, 9.4], [1.3, -74.5, -36.0], [-7.5, -21.9, -9.1], [-29.7, -5.5, -4.1], [-2.1, -9.8, -10.5]],
 "work": [[5.6], [5.6], [0.0], [3.5], [3.6], [1.1], [3.4], [1.2], [1.2], [8.7], [3.2], [2.1], [1.0], [3.6], [2.4], [0.4], [6.9], [1.8], [0.4], [-0.5], [0.3], [1.2], [-0.1], [0.4], [0.3], [0.3], [1.1], [-0.2]]}

Sum of the work: 58.7 kcal/mol. Energy above the relaxed shape: 58.4 kcal/mol

**CSCC(=O)c1ccc(Cl)cc1**

{"atoms": ["C", "S", "C", "C", "O", "C", "C", "C", "C", "Cl", "C", "C", "H", "H", "H", "H", "H", "H", "H", "H", "H"],
 "positions": [[-1.618, 1.035, -2.951], [0.02, 0.313, -2.753], [-0.414, -1.143, -1.767], [-0.935, -0.715, -0.417], [-2.135, -0.659, -0.227], [0.028, -0.334, 0.658], [-0.487, -0.072, 1.93], [0.322, 0.29, 3.054], [1.72, 0.369, 2.739], [2.774, 0.809, 4.037], [2.254, 0.119, 1.483], [1.403, -0.236, 0.446], [-1.483, 1.935, -3.547], [-2.053, 1.296, -1.991], [-2.276, 0.348, -3.479], [0.49, -1.744, -1.693], [-1.191, -1.713, -2.273], [-1.554, -0.15, 2.08], [-0.037, 0.472, 3.963], [3.319, 0.207, 1.323], [1.823, -0.411, -0.535]],
 "relaxed_positions": [[-1.618, 1.035, -2.951], [0.02, 0.313, -2.753], [-0.414, -1.143, -1.767], [-0.935, -0.715, -0.417], [-2.135, -0.659, -0.227], [0.028, -0.334, 0.658], [-0.487, -0.072, 1.93], [0.352, 0.275, 2.975], [1.72, 0.369, 2.739], [2.774, 0.809, 4.037], [2.254, 0.119, 1.483], [1.403, -0.236, 0.446], [-1.483, 1.935, -3.547], [-2.053, 1.296, -1.991], [-2.276, 0.348, -3.479], [0.49, -1.744, -1.693], [-1.191, -1.713, -2.273], [-1.554, -0.15, 2.08], [-0.037, 0.472, 3.963], [3.319, 0.207, 1.323], [1.823, -0.411, -0.535]],
 "forces": [[-0.3, -0.1, -0.8], [0.2, 0.1, -0.1], [0.5, -0.1, -0.2], [-1.1, 0.0, 1.1], [0.1, -0.1, -0.5], [2.9, 2.2, 6.7], [7.1, 10.1, 38.9], [57.7, -30.2, -150.9], [-32.6, 2.3, 24.7], [5.1, 0.7, 0.6], [-5.1, 0.1, 2.1], [-0.2, -0.5, -1.7], [0.0, -0.3, 0.3], [-0.1, 0.1, 0.4], [0.2, 0.2, 0.1], [-0.1, 0.2, 0.0], [0.0, 0.0, 0.2], [-2.0, -0.8, -2.9], [-31.6, 16.1, 80.2], [-0.8, 0.1, 1.2], [-0.1, 0.1, 0.5]],
 "work": [[0.0], [0.0], [0.0], [0.0], [0.0], [0.0], [0.0], [7.1], [0.0], [0.0], [0.0], [0.0], [0.0], [0.0], [0.0], [0.0], [0.0], [0.0], [0.0], [0.0], [0.0]]}

Sum of the work: 7.1 kcal/mol. Energy above the relaxed shape: 6.8 kcal/mol

**C(/C=C\c1ccncc1)=C/Cc1ccccc1**

{"atoms": ["C", "C", "C", "C", "C", "C", "N", "C", "C", "C", "C", "C", "C", "C", "C", "C", "C", "H", "H", "H", "H", "H", "H", "H", "H", "H", "H", "H", "H", "H", "H", "H"],
 "positions": [[-0.56, -1.168, 0.03], [-1.479, -0.374, -0.768], [-2.604, 0.222, -0.328], [-3.092, 0.273, 1.057], [-4.458, 0.161, 1.32], [-4.908, 0.211, 2.633], [-4.108, 0.38, 3.688], [-2.804, 0.512, 3.431], [-2.253, 0.469, 2.156], [0.639, -1.616, -0.378], [1.517, -1.461, -1.478], [2.464, -0.38, -1.529], [3.77, -0.775, -1.805], [4.83, 0.115, -1.648], [4.592, 1.411, -1.212], [3.289, 1.815, -0.93], [2.236, 0.924, -1.084], [-0.884, -1.434, 1.027], [-1.268, -0.29, -1.826], [-3.242, 0.699, -1.061], [-5.163, 0.025, 0.511], [-5.964, 0.111, 2.849], [-2.165, 0.667, 4.291], [-1.191, 0.613, 2.023], [1.221, -2.208, 0.32], [1.675, -2.272, -2.114], [0.594, -0.924, -2.407], [3.96, -1.783, -2.149], [5.839, -0.208, -1.867], [5.413, 2.103, -1.092], [3.096, 2.822, -0.59], [1.225, 1.236, -0.853]],
 "relaxed_positions": [[-0.56, -1.168, 0.03], [-1.479, -0.374, -0.768], [-2.604, 0.222, -0.328], [-3.092, 0.273, 1.057], [-4.458, 0.161, 1.32], [-4.908, 0.211, 2.633], [-4.108, 0.38, 3.688], [-2.804, 0.512, 3.431], [-2.253, 0.469, 2.156], [0.639, -1.616, -0.378], [1.304, -1.336, -1.692], [2.464, -0.38, -1.529], [3.77, -0.775, -1.805], [4.83, 0.115, -1.648], [4.592, 1.411, -1.212], [3.289, 1.815, -0.93], [2.236, 0.924, -1.084], [-0.884, -1.434, 1.027], [-1.268, -0.29, -1.826], [-3.242, 0.699, -1.061], [-5.163, 0.025, 0.511], [-5.964, 0.111, 2.849], [-2.165, 0.667, 4.291], [-1.191, 0.613, 2.023], [1.221, -2.208, 0.32], [1.675, -2.272, -2.114], [0.594, -0.924, -2.407], [3.96, -1.783, -2.149], [5.839, -0.208, -1.867], [5.413, 2.103, -1.092], [3.096, 2.822, -0.59], [1.225, 1.236, -0.853]],
 "forces": [[0.8, 5.3, -11.2], [0.5, 0.9, -1.0], [-0.3, -0.2, 0.8], [0.3, 0.3, 0.7], [-0.1, 0.0, 0.1], [0.0, 0.0, -0.9], [0.3, 0.0, 0.2], [0.4, 0.1, -0.1], [-0.9, -0.4, 0.1], [9.7, -29.9, 69.0], [-131.1, 89.1, -134.5], [51.6, 2.5, 24.8], [13.4, 10.9, -3.4], [0.8, 0.3, -5.0], [0.6, 0.3, 0.5], [0.2, -1.4, -3.7], [-6.0, -0.4, 0.6], [1.3, -2.1, -1.3], [1.2, -0.4, -0.3], [-0.2, -0.2, -0.2], [0.2, 0.0, 0.3], [-0.1, 0.1, 0.0], [-0.1, 0.0, -0.1], [0.3, 0.1, -0.1], [-13.0, -5.8, 21.6], [23.9, -39.9, -3.8], [46.7, -28.7, 42.5], [0.1, -0.1, 2.5], [0.1, 0.3, 0.1], [0.1, 0.0, 0.6], [-0.4, -0.2, -0.2], [-0.1, -0.5, 1.2]],
 "work": [[0.0], [0.0], [0.0], [0.0], [0.0], [0.0], [0.0], [0.0], [0.0], [0.0], [33.9], [0.0], [0.0], [0.0], [0.0], [0.0], [0.0], [0.0], [0.0], [0.0], [0.0], [0.0], [0.0], [0.0], [0.0], [0.0], [0.0], [0.0], [0.0], [0.0], [0.0], [0.0]]}

Sum of the work: 33.9 kcal/mol. Energy above the relaxed shape: 43.7 kcal/mol

**CC#Cc1ccnc(CC#N)n1**

{"atoms": ["C", "C", "C", "C", "C", "C", "N", "C", "C", "C", "N", "N", "H", "H", "H", "H", "H", "H", "H"],
 "positions": [[-2.467, 2.943, 2.188], [-1.774, 1.741, 1.415], [-1.282, 0.894, 0.844], [-0.48, -0.21, 0.097], [-0.971, -1.612, 0.411], [-0.198, -2.56, -0.298], [0.786, -2.117, -0.951], [1.345, -0.788, -1.311], [2.333, -0.529, -2.054], [3.581, -0.803, -1.298], [4.501, -0.873, -0.799], [0.413, 0.074, -0.407], [-3.183, 2.481, 2.664], [-2.971, 3.463, 1.327], [-1.963, 3.53, 2.714], [-1.715, -1.884, 1.007], [-0.437, -3.619, -0.291], [2.182, -1.324, -2.928], [2.251, 0.405, -2.532]],
 "relaxed_positions": [[-2.493, 2.859, 2.099], [-1.798, 1.769, 1.428], [-1.208, 0.882, 0.86], [-0.524, -0.187, 0.202], [-0.92, -1.512, 0.384], [-0.206, -2.48, -0.3], [0.821, -2.184, -1.099], [1.121, -0.889, -1.195], [2.301, -0.537, -2.069], [3.548, -0.586, -1.303], [4.527, -0.628, -0.692], [0.508, 0.129, -0.596], [-3.313, 2.48, 2.706], [-2.898, 3.555, 1.367], [-1.808, 3.404, 2.745], [-1.747, -1.761, 1.028], [-0.459, -3.528, -0.21], [2.371, -1.249, -2.888], [2.176, 0.468, -2.465]],
 "forces": [[-26.5, -113.6, -227.8], [-99.7, 212.0, 144.6], [104.0, -185.4, -121.0], [-535.1, -166.5, 352.4], [96.0, 20.8, -92.3], [-83.7, 44.9, 74.5], [180.1, 53.5, -156.2], [-415.5, -147.5, 322.4], [184.0, -30.0, -160.1], [-343.5, 51.3, -219.3], [351.6, -34.4, 196.7], [587.6, 185.4, -386.3], [-87.4, -46.0, 68.1], [11.1, 0.0, 23.8], [110.8, 105.3, 97.3], [-74.5, -12.8, 54.4], [6.6, -2.2, 0.3], [22.2, 32.8, 35.0], [11.7, 32.5, -6.5]],
 "work": [[15.3], [5.1], [4.0], [28.4], [4.7], [2.1], [12.9], [72.7], [-1.6], [11.8], [10.9], [69.5], [7.1], [0.9], [3.5], [1.0], [-0.2], [4.0], [0.4]]}

Sum of the work: 252.3 kcal/mol. Energy above the relaxed shape: 233.0 kcal/mol